Bond lengths and angles, calculated (isolated molecules, atoms numbered as in the SMILES, hydrogens last)

CN(C)[C@H](Cc1ccncc1)N=O

bond	length (Å)
C1-N2	1.456
N2-C3	1.458
N2-C4	1.440
C4-C5	1.524
C5-C6	1.503
C6:C7	1.391
C7:C8	1.390
C8:N9	1.335
N9:C10	1.336
C10:C11	1.388
C4-N12	1.505
N12=O13	1.209
C11:C6	1.392

angle	value (degrees)
C1-N2-C3	111.5
C1-N2-C4	112.4
C3-N2-C4	116.2
N2-C4-C5	113.4
N2-C4-N12	108.8
C5-C4-N12	107.5
C4-C5-C6	111.4
C5-C6-C7	121.6
C5-C6-C11	121.2
C7-C6-C11	117.2
C6-C7-C8	119.2
C7-C8-N9	123.9
C8-N9-C10	116.6
N9-C10-C11	123.8

CC(C)(C)[C@]1(/C=N/O)NCCO1

bond	length (Å)
C1-C2	1.527
C2-C3	1.527
C2-C4	1.529
C2-C5	1.547
C5-C6	1.511
C6=N7	1.270
N7-O8	1.400
C5-N9	1.464
N9-C10	1.467
C10-C11	1.517
C11-O12	1.422
O12-C5	1.436

angle	value (degrees)
C1-C2-C3	109.3
C1-C2-C4	109.0
C1-C2-C5	109.0
C3-C2-C4	109.9
C3-C2-C5	108.9
C4-C2-C5	110.8
C2-C5-C6	111.5
C2-C5-N9	112.1
C2-C5-O12	107.8
C6-C5-N9	111.4
C6-C5-O12	106.7
N9-C5-O12	107.0
C5-C6-N7	120.5
C6-N7-O8	111.1

CC(C)(C)[C@]1(/C=N\O)NCCO1

bond	length (Å)
C1-C2	1.528
C2-C3	1.530
C2-C4	1.530
C2-C5	1.543
C5-C6	1.521
C6=N7	1.281
N7-O8	1.379
C5-N9	1.458
N9-C10	1.471
C10-C11	1.545
C11-O12	1.426
O12-C5	1.429

angle	value (degrees)
C1-C2-C3	109.4
C1-C2-C4	109.7
C1-C2-C5	109.7
C3-C2-C4	108.6
C3-C2-C5	109.1
C4-C2-C5	110.3
C2-C5-C6	112.1
C2-C5-N9	113.3
C2-C5-O12	108.9
C6-C5-N9	109.8
C6-C5-O12	107.2
N9-C5-O12	105.1
C5-C6-N7	130.9
C6-N7-O8	118.2

N#CCCC(=O)/C=C(/O)[N+](=O)[O-]

bond	length (Å)
N1#C2	1.156
C2-C3	1.461
C3-C4	1.525
C4-C5	1.509
C5=O6	1.208
C5-C7	1.500
C7=C8	1.331
C8-O9	1.330
C8-N10	1.475
N10=O11	1.217
N10-O12	1.226

angle	value (degrees)
N1-C2-C3	178.4
C2-C3-C4	111.1
C3-C4-C5	111.1
C4-C5-O6	122.6
C4-C5-C7	117.2
O6-C5-C7	119.9
C5-C7-C8	126.3
C7-C8-O9	125.9
C7-C8-N10	121.1
O9-C8-N10	113.0
C8-N10-O11	118.6
C8-N10-O12	115.7
O11-N10-O12	125.7

CC(=O)N[C@H]1CN(C(N)=O)[C@H](Cl)S1

bond	length (Å)
C1-C2	1.506
C2=O3	1.218
C2-N4	1.364
N4-C5	1.443
C5-C6	1.523
C6-N7	1.451
N7-C8	1.388
C8-N9	1.377
C8=O10	1.211
N7-C11	1.404
C11-Cl12	1.847
C11-S13	1.809
S13-C5	1.816

angle	value (degrees)
C1-C2-O3	123.0
C1-C2-N4	115.7
O3-C2-N4	121.3
C2-N4-C5	119.9
N4-C5-C6	113.3
N4-C5-S13	110.5
C6-C5-S13	104.4
C5-C6-N7	105.0
C6-N7-C8	121.5
C6-N7-C11	113.7
C8-N7-C11	124.2
N7-C8-N9	114.2
N7-C8-O10	121.8
N9-C8-O10	123.9

OCC[C@H]1CC[C@]23CNCN[C@]2(C(F)(F)F)SC[C@H]3C1

bond	length (Å)
O1-C2	1.423
C2-C3	1.513
C3-C4	1.526
C4-C5	1.550
C5-C6	1.547
C6-C7	1.550
C7-C8	1.522
C8-N9	1.481
N9-C10	1.485
C10-N11	1.491
N11-C12	1.445
C12-C13	1.571
C13-F14	1.328
C13-F15	1.342
C13-F16	1.343
C12-S17	1.830
S17-C18	1.837
C18-C19	1.521
C19-C20	1.515
C20-C4	1.546
C12-C7	1.560
C19-C7	1.546

angle	value (degrees)
O1-C2-C3	108.0
C2-C3-C4	114.0
C3-C4-C5	108.9
C3-C4-C20	112.9
C5-C4-C20	114.6
C4-C5-C6	118.6
C5-C6-C7	107.5
C6-C7-C8	105.3
C6-C7-C12	116.0
C6-C7-C19	100.6
C8-C7-C12	103.9
C8-C7-C19	123.2
C12-C7-C19	108.4
C7-C8-N9	106.4